## Computed bond dissociation enthalpies (isolated molecules, 298.15 K, some bonds left out, from a machine-learned potential, ±0.02 eV)

### COC(=O)C1CCCC(C=O)O1

| bond | radicals formed | bond dissociation enthalpy (eV) |
| --- | --- | --- |
| C-O | [CH3] + [O]C(=O)C1CCCC(C=O)O1 | 3.826 |
| C-O | C[O] + O=[C]C1CCCC(C=O)O1 | 4.314 |
| C-C | CO[C]=O + O=CC1CCC[CH]O1 | 3.832 |
| C-C | COC(=O)C1CCC[CH]O1 + [CH]=O | 3.499 |
| C-H | COC(=O)C1[CH]CCC(C=O)O1 + [H] | 4.336 |
| C-H | COC(=O)C1C[CH]CC(C=O)O1 + [H] | 4.316 |
| C-H | COC(=O)C1CC[CH]C(C=O)O1 + [H] | 4.354 |
| C-H | COC(=O)C1CCCC([C]=O)O1 + [H] | 3.921 |

### COC(=O)C1CCCC(N)O1

| bond | radicals formed | bond dissociation enthalpy (eV) |
| --- | --- | --- |
| C-O | [CH3] + NC1CCCC(C([O])=O)O1 | 3.771 |
| C-O | C[O] + NC1CCCC([C]=O)O1 | 4.275 |
| C-C | CO[C]=O + NC1CCC[CH]O1 | 3.794 |
| C-N | COC(=O)C1CCC[CH]O1 + [NH2] | 3.930 |
| C-H | [CH2]OC(=O)C1CCCC(N)O1 + [H] | 4.308 |
| C-H | COC(=O)[C]1CCCC(N)O1 + [H] | 3.732 |
| C-H | COC(=O)C1[CH]CCC(N)O1 + [H] | 4.375 |
| C-H | COC(=O)C1C[CH]CC(N)O1 + [H] | 4.286 |
| C-H | COC(=O)C1CC[CH]C(N)O1 + [H] | 4.380 |
| C-H | COC(=O)C1CCC[C](N)O1 + [H] | 4.072 |
| N-H | COC(=O)C1CCCC([NH])O1 + [H] | 4.460 |

### COC(=O)C1CCCC(NC(C)=O)O1

| bond | radicals formed | bond dissociation enthalpy (eV) |
| --- | --- | --- |
| C-O | [CH3] + CC(=O)NC1CCCC(C([O])=O)O1 | 3.832 |
| C-O | C[O] + CC(=O)NC1CCCC([C]=O)O1 | 4.327 |
| C-C | CO[C]=O + CC(=O)NC1CCC[CH]O1 | 3.865 |
| C-N | COC(=O)C1CCC[CH]O1 + CC([NH])=O | 4.229 |
| C-N | COC(=O)C1CCCC([NH])O1 + C[C]=O | 4.171 |
| C-C | COC(=O)C1CCCC(N[C]=O)O1 + [CH3] | 3.868 |
| C-H | [CH2]OC(=O)C1CCCC(NC(C)=O)O1 + [H] | 4.327 |
| C-H | COC(=O)[C]1CCCC(NC(C)=O)O1 + [H] | 3.833 |
| C-H | COC(=O)C1[CH]CCC(NC(C)=O)O1 + [H] | 4.341 |
| C-H | COC(=O)C1C[CH]CC(NC(C)=O)O1 + [H] | 4.308 |
| C-H | COC(=O)C1CC[CH]C(NC(C)=O)O1 + [H] | 4.387 |
| C-H | COC(=O)C1CCC[C](NC(C)=O)O1 + [H] | 4.099 |
| N-H | COC(=O)C1CCCC([N]C(C)=O)O1 + [H] | 4.772 |
| C-H | [CH2]C(=O)NC1CCCC(C(=O)OC)O1 + [H] | 4.266 |

### COC(=O)C1CCCC(OC(C)=O)O1

| bond | radicals formed | bond dissociation enthalpy (eV) |
| --- | --- | --- |
| C-O | [CH3] + CC(=O)OC1CCCC(C([O])=O)O1 | 3.760 |
| C-O | C[O] + CC(=O)OC1CCCC([C]=O)O1 | 4.294 |
| C-C | CO[C]=O + CC(=O)OC1CCC[CH]O1 | 3.842 |
| C-O | COC(=O)C1CCC[CH]O1 + CC([O])=O | 3.952 |
| C-O | COC(=O)C1CCCC([O])O1 + C[C]=O | 4.198 |
| C-C | COC(=O)C1CCCC(O[C]=O)O1 + [CH3] | 4.037 |
| C-H | [CH2]OC(=O)C1CCCC(OC(C)=O)O1 + [H] | 4.347 |
| C-H | COC(=O)C1[CH]CCC(OC(C)=O)O1 + [H] | 4.376 |
| C-H | COC(=O)C1C[CH]CC(OC(C)=O)O1 + [H] | 4.334 |
| C-H | COC(=O)C1CC[CH]C(OC(C)=O)O1 + [H] | 4.454 |
| C-H | COC(=O)C1CCC[C](OC(C)=O)O1 + [H] | 4.265 |
| C-H | [CH2]C(=O)OC1CCCC(C(=O)OC)O1 + [H] | 4.308 |

### COC(=O)C1CCCC(OC)O1

| bond | radicals formed | bond dissociation enthalpy (eV) |
| --- | --- | --- |
| C-O | [CH3] + COC1CCCC(C([O])=O)O1 | 3.786 |
| C-O | C[O] + COC1CCCC([C]=O)O1 | 4.291 |
| C-C | CO[C]=O + COC1CCC[CH]O1 | 3.840 |
| C-O | COC(=O)C1CCC[CH]O1 + C[O] | 3.971 |
| C-O | COC(=O)C1CCCC([O])O1 + [CH3] | 3.656 |
| C-H | [CH2]OC(=O)C1CCCC(OC)O1 + [H] | 4.308 |
| C-H | COC(=O)C1[CH]CCC(OC)O1 + [H] | 4.381 |
| C-H | COC(=O)C1C[CH]CC(OC)O1 + [H] | 4.328 |
| C-H | COC(=O)C1CC[CH]C(OC)O1 + [H] | 4.404 |
| C-H | CO[C]1CCCC(C(=O)OC)O1 + [H] | 4.159 |
| C-H | [CH2]OC1CCCC(C(=O)OC)O1 + [H] | 4.225 |

### COC(=O)C1CCCC(S(C)(=O)=O)O1

| bond | radicals formed | bond dissociation enthalpy (eV) |
| --- | --- | --- |
| C-O | [CH3] + CS(=O)(=O)C1CCCC(C([O])=O)O1 | 3.861 |
| C-O | C[O] + CS(=O)(=O)C1CCCC([C]=O)O1 | 4.341 |
| C-C | CO[C]=O + CS(=O)(=O)C1CCC[CH]O1 | 3.877 |
| C-S | COC(=O)C1CCC[CH]O1 + C[S](=O)=O | 2.999 |
| C-S | COC(=O)C1CCCC([S](=O)=O)O1 + [CH3] | 3.088 |
| C-H | [CH2]OC(=O)C1CCCC(S(C)(=O)=O)O1 + [H] | 4.330 |
| C-H | COC(=O)C1[CH]CCC(S(C)(=O)=O)O1 + [H] | 4.349 |
| C-H | COC(=O)C1C[CH]CC(S(C)(=O)=O)O1 + [H] | 4.318 |
| C-H | COC(=O)C1CCC[C](S(C)(=O)=O)O1 + [H] | 4.191 |
| C-H | [CH2]S(=O)(=O)C1CCCC(C(=O)OC)O1 + [H] | 4.554 |

### COC(=O)C1CCCC(SC)O1

| bond | radicals formed | bond dissociation enthalpy (eV) |
| --- | --- | --- |
| C-O | [CH3] + CSC1CCCC(C([O])=O)O1 | 3.782 |
| C-O | C[O] + CSC1CCCC([C]=O)O1 | 4.285 |
| C-C | CO[C]=O + CSC1CCC[CH]O1 | 3.838 |
| C-S | COC(=O)C1CCC[CH]O1 + C[S] | 3.130 |
| C-S | COC(=O)C1CCCC([S])O1 + [CH3] | 3.259 |
| C-H | [CH2]OC(=O)C1CCCC(SC)O1 + [H] | 4.310 |
| C-H | COC(=O)C1[CH]CCC(SC)O1 + [H] | 4.369 |
| C-H | COC(=O)C1C[CH]CC(SC)O1 + [H] | 4.322 |
| C-H | COC(=O)C1CC[CH]C(SC)O1 + [H] | 4.277 |
| C-H | COC(=O)C1CCC[C](SC)O1 + [H] | 3.992 |
| C-H | [CH2]SC1CCCC(C(=O)OC)O1 + [H] | 4.168 |

### COC1CCCC(C#N)O1

| bond | radicals formed | bond dissociation enthalpy (eV) |
| --- | --- | --- |
| C-O | [CH3] + N#CC1CCCC([O])O1 | 3.684 |
| C-O | C[O] + N#CC1CCC[CH]O1 | 3.993 |
| C-C | COC1CCC[CH]O1 + [C]#N | 4.996 |
| C-H | [CH2]OC1CCCC(C#N)O1 + [H] | 4.295 |
| C-H | CO[C]1CCCC(C#N)O1 + [H] | 4.170 |
| C-H | COC1[CH]CCC(C#N)O1 + [H] | 4.405 |
| C-H | COC1C[CH]CC(C#N)O1 + [H] | 4.327 |
| C-H | COC1CC[CH]C(C#N)O1 + [H] | 4.400 |
| C-H | COC1CCC[C](C#N)O1 + [H] | 3.806 |